Computed reaction energies (isolated molecules, 298.15 K, from a machine-learned potential, ±0.6 kcal/mol):

reaction	type	ΔH (kcal/mol)
C=C(C)C1C(=O)NC1c1ccc(F)cc1 + nitric acid (O[N+](=O)[O-]) → C=C(C)C1C(=O)NC1c1ccc(F)cc1[N+](=O)[O-] + water (O)	nitration of the aromatic ring with nitric acid	-27.1
C=C(C)C1C(=O)NC1c1ccc(F)cc1 + hydrogen ([H][H]) → CC(C)C1C(=O)NC1c1ccc(F)cc1	hydrogenation of the C=C bond	-29.4
C=C(C)C1C(=O)NC1c1ccc(F)cc1 + chlorine (ClCl) → C=C(CCl)C1C(=O)NC1c1ccc(F)cc1 + hydrogen chloride (Cl)	chlorination of a saturated carbon	-27.4
C=C(C)C1C(=O)NC1c1ccc(F)cc1 + chlorine (ClCl) → C=C(C)C1C(=O)NC1c1ccc(F)c(Cl)c1 + hydrogen chloride (Cl)	chlorination of the aromatic ring	-26.5
CC(CBr)CC#N + chlorine (ClCl) → N#CCC(CCl)CBr + hydrogen chloride (Cl)	chlorination of a saturated carbon	-27.0
CC(CBr)CC#N + chlorine (ClCl) → CC(CC#N)C(Cl)Br + hydrogen chloride (Cl)	chlorination of a saturated carbon	-25.8
CC(CBr)CC#N + hydrogen chloride (Cl) → CC(CCl)CC#N + hydrogen bromide (Br)	exchange of bromine for chlorine	2.1
CC(CBr)CC#N → C=C(C)CC#N + hydrogen bromide (Br)	loss of hydrogen bromide	16.1
C=C(C)n1ccc(=O)cc1 + nitric acid (O[N+](=O)[O-]) → C=C(C)n1ccc(=O)c([N+](=O)[O-])c1 + water (O)	nitration of the aromatic ring with nitric acid	-24.2
C=C(C)n1ccc(=O)cc1 + water (O) → CC(C)(O)n1ccc(=O)cc1	addition of water to the C=C bond	-13.8
C=C(C)n1ccc(=O)cc1 + hydrogen ([H][H]) → CC(C)n1ccc(=O)cc1	hydrogenation of the C=C bond	-28.7
C=C(C)n1ccc(=O)cc1 + chlorine (ClCl) → C=C(CCl)n1ccc(=O)cc1 + hydrogen chloride (Cl)	chlorination of a saturated carbon	-25.3
ClC1C=CCCC1 + hydrogen bromide (Br) → ClC1CCCCC1Br	addition of hydrogen bromide to the C=C bond	-17.7
ClC1C=CCCC1 + bromine (BrBr) → ClC1CCCC(Br)C1Br	addition of bromine to the C=C bond	-28.8
ClC1C=CCCC1 + hydrogen bromide (Br) → ClC1CCCC(Br)C1	addition of hydrogen bromide to the C=C bond	-18.4
ClC1C=CCCC1 + water (O) → OC1CCCC(Cl)C1	addition of water to the C=C bond	-11.1
COC(Br)CCCl + chlorine (ClCl) → COC(Br)C(Cl)CCl + hydrogen chloride (Cl)	chlorination of a saturated carbon	-26.1
COC(Br)CCCl + ammonia (N) → COC(N)CCCl + hydrogen bromide (Br)	exchange of bromine for amino	2.0
COC(Br)CCCl → C=CC(Br)OC + hydrogen chloride (Cl)	loss of hydrogen chloride	16.8
COC(Br)CCCl → COC=CCCl + hydrogen bromide (Br)	loss of hydrogen bromide	18.4
c1n[nH]c2c1CSCC2 + hydrogen peroxide (OO) → O=S1CCc2[nH]ncc2C1 + water (O)	oxidation of the sulfur atom with hydrogen peroxide	-52.0
c1n[nH]c2c1CSCC2 + chlorine (ClCl) → ClC1Cc2[nH]ncc2CS1 + hydrogen chloride (Cl)	chlorination of a saturated carbon	-28.8
c1n[nH]c2c1CSCC2 + chlorine (ClCl) → Clc1n[nH]c2c1CSCC2 + hydrogen chloride (Cl)	chlorination of the aromatic ring	-28.8
c1n[nH]c2c1CSCC2 + chlorine (ClCl) → ClC1SCCc2[nH]ncc21 + hydrogen chloride (Cl)	chlorination of a saturated carbon	-29.4